A relaxed molecule: calculated positions (Å); atoms in the order of the SMILES, hydrogens last

29
C10H16O3
C 0.623 1.160 3.745
C 1.118 0.604 2.641
C 0.466 0.664 1.290
C 1.398 1.377 0.308
C 0.690 1.959 -0.880
O -0.483 2.229 -0.949
O 1.548 2.239 -1.883
C 0.094 -0.761 0.862
C -0.625 -0.897 -0.472
C -1.198 -2.274 -0.628
C -2.495 -2.528 -0.782
O 0.336 -0.635 -1.491
C -0.255 -0.480 -2.766
H -0.310 1.710 3.724
H 1.135 1.081 4.693
H 2.055 0.058 2.695
H -0.449 1.255 1.372
H 2.192 0.722 -0.046
H 1.876 2.223 0.809
H 1.024 2.666 -2.571
H -0.549 -1.186 1.635
H 0.996 -1.379 0.821
H -1.430 -0.155 -0.539
H -0.479 -3.087 -0.602
H -2.869 -3.538 -0.869
H -3.220 -1.724 -0.817
H 0.552 -0.266 -3.461
H -0.966 0.352 -2.760
H -0.773 -1.388 -3.079

Bonds of each atom but hydrogen, with their lengths:
C1: C2 1.332, H14 1.083, H15 1.080
C2: C1 1.332, C3 1.501, H16 1.086
C3: C2 1.501, C4 1.530, C8 1.534, H17 1.092
C4: C3 1.530, C5 1.500, H18 1.088, H19 1.093
C5: C4 1.500, O6 1.206, O7 1.349
O6: C5 1.206
O7: C5 1.349, H20 0.964
C8: C3 1.534, C9 1.522, H21 1.092, H22 1.094
C9: C8 1.522, C10 1.500, O12 1.425, H23 1.097
C10: C9 1.500, C11 1.331, H24 1.086
C11: C10 1.331, H25 1.081, H26 1.083
O12: C9 1.425, C13 1.414
C13: O12 1.414, H27 1.086, H28 1.094, H29 1.091

Double bonds: C1=C2, C5=O6, C10=C11

SMILES: C=C[C@@H](CC(=O)O)C[C@H](C=C)OC